# Computed bonds broken and formed (gas phase, 298.15 K, bond dissociation enthalpies in kJ/mol, from a machine-learned potential, ±1.9 kJ/mol)

OB(O)c1nc[nH]n1 + chloromethane (CCl) → COB(O)c1nc[nH]n1 + hydrogen chloride (Cl): ΔH 5.6 kJ/mol
  broken: O-H in OB(O)c1nc[nH]n1 473.7, C-Cl in chloromethane (CCl) 349.7
  formed: O-C in COB(O)c1nc[nH]n1 386.7, H-Cl in hydrogen chloride (Cl) 431.1

OCCC1COOC1 + hydrogen ([H][H]) → methanol (CO) + CC1COOC1: ΔH -29.6 kJ/mol
  broken: C-C in OCCC1COOC1 361.6, H-H in hydrogen ([H][H]) 435.4
  formed: C-H in methanol (CO) 401.6, C-H in CC1COOC1 425.0

C#CCC(C)C#N + hydrogen fluoride (F) → fluoromethylacetylene (C#CCF) + CCC#N: ΔH 67.4 kJ/mol
  broken: C-C in C#CCC(C)C#N 292.3, F-H in hydrogen fluoride (F) 570.3
  formed: C-F in fluoromethylacetylene (C#CCF) 407.9, C-H in CCC#N 387.3